Conformers of CO[C@H]1COC[C@H](Br)[C@@H]1C(F)(F)F (calculated, gas phase, atoms numbered as in the SMILES, hydrogens last, from a machine-learned potential, ±0.1 kcal/mol):

conformer: shape | ΔE (kcal/mol)
1: C1-O2-C3-C4 89°; C7-C9-C10-F11 32°; O2 on C3 equatorial; Br8 on C7 axial; C10 on C9 equatorial | 0.00
2: C1-O2-C3-C4 63°; C7-C9-C10-F11 -164°; O2 on C3 axial; Br8 on C7 equatorial; C10 on C9 axial | 1.35
3: C1-O2-C3-C4 154°; C7-C9-C10-F11 74°; O2 on C3 axial; Br8 on C7 equatorial; C10 on C9 axial | 1.98
4: C1-O2-C3-C4 -57°; C7-C9-C10-F11 155°; O2 on C3 equatorial; Br8 on C7 axial; C10 on C9 equatorial | 2.71
5: C1-O2-C3-C4 83°; C7-C9-C10-F11 157° | 3.74